Geometry (computed, gas phase, Å, at the energy minimum)

30
C12H11ClN4O2
C 0.78 1.00 -1.64
C -1.85 -2.88 -1.39
C 0.83 0.92 2.83
C 0.28 -2.36 1.50
H 1.99 -0.31 -2.76
C -2.02 -0.68 -0.93
H 1.50 1.79 0.18
H -2.14 -3.72 -2.00
H -1.54 0.50 1.75
C 0.58 3.34 -0.85
O -0.23 4.13 -0.46
H 2.71 0.30 -1.17
C -0.66 -2.09 0.35
H -2.44 0.30 -1.17
H 0.00 -3.26 2.04
N -1.00 -3.14 -0.40
C 1.88 0.29 -1.87
C -1.14 -0.81 0.13
C 0.59 1.87 -0.44
H -0.05 0.97 -2.34
O 0.31 -1.32 2.42
C -0.74 0.36 1.01
H 1.37 -0.13 1.12
Cl 1.93 -2.68 0.83
C 0.52 -0.06 1.79
H -0.90 2.40 0.83
H 1.40 3.63 -1.53
N 1.05 1.76 3.60
N -0.64 1.60 0.27
N -2.39 -1.70 -1.70
SMILES: C=C[C@@H](C=O)N[C@H]1c2cncnc2[C@@H](Cl)O[C@@H]1C#N

52
C17H29ClN2OS2
S 2.25 0.02 1.31
H 3.09 1.06 3.34
H -0.02 -1.11 2.00
H -3.80 -0.40 -3.05
C 1.71 2.72 1.31
C 0.09 -3.07 -0.22
H 2.42 2.87 0.49
H 0.46 -4.46 -2.65
N -2.85 -1.99 -2.82
S 0.93 -2.14 -3.12
H -1.91 -1.66 3.44
H 0.62 4.13 2.52
H 0.28 1.22 1.89
H 3.21 -0.71 3.33
H 2.32 2.66 2.21
C -0.65 3.50 -0.66
O -2.91 -0.59 -2.73
C 2.57 0.14 3.07
C 1.24 -3.75 -2.36
C 0.76 3.92 1.45
H 2.17 -4.11 -2.80
H -2.19 -1.27 -0.16
C -1.17 -0.97 0.11
N -0.18 -1.71 -0.68
C -0.63 3.74 0.84
H 0.24 -3.03 0.86
H -1.66 1.06 0.55
C 0.35 1.14 -0.28
H 1.64 0.06 3.64
H -1.63 -3.52 -2.58
H -1.23 4.63 1.06
H 1.54 -4.62 -0.43
H 1.23 4.81 1.03
H 1.34 2.84 -1.15
H 0.97 0.44 -0.84
C 0.34 2.43 -1.11
H -1.57 0.72 -1.15
C -1.70 -2.44 -2.52
C -1.06 0.54 -0.20
H -1.13 2.92 1.35
H 2.19 -2.98 -0.60
Cl 0.00 2.04 -2.84
H -0.64 -0.61 -2.38
C 1.35 -3.63 -0.85
H -0.76 -3.75 -0.39
C -2.04 -1.53 2.38
C -1.01 -1.22 1.58
H -3.04 -1.66 1.98
H -1.66 3.20 -0.97
H -0.43 4.42 -1.20
C -0.48 -1.64 -2.10
C 1.03 1.36 1.11
SMILES: C=C[C@@H](C[C@@H]1[C@@H](SC)CCCC[C@@H]1Cl)N1CCCS[C@H]1/C=N\O